## Computed bond strengths (gas phase, 298.15 K, ±1.9 kJ/mol)

### CSc1ccncc1S

bond: radicals formed | bond dissociation enthalpy (kJ/mol)
C-H: CSc1[c]cncc1S + [H] (hydrogen atom) | 474.3
C-H: CSc1c[c]ncc1S + [H] (hydrogen atom) | 452.3
C-H: CSc1ccn[c]c1S + [H] (hydrogen atom) | 448.9
C-H: [CH2]Sc1ccncc1S + [H] (hydrogen atom) | 399.9
C-S: CSc1[c]cncc1 + [SH] (sulfanyl radical) | 363.0
C-S: C[S] + Sc1[c]ccnc1 | 362.5
S-H: CSc1ccncc1[S] + [H] (hydrogen atom) | 328.3
C-S: [CH3] (methyl radical) + [S]c1ccncc1S | 282.7

### C#CC(Cl)CC

C-H: [C]#CC(Cl)CC + [H] (hydrogen atom) | 559.0
C-C: [C]#C + CC[CH]Cl | 501.1
C-H: C#CC(Cl)C[CH2] + [H] (hydrogen atom) | 426.0
C-H: C#CC(Cl)[CH]C + [H] (hydrogen atom) | 411.8
C-C: C#CC([CH2])Cl + [CH3] (methyl radical) | 379.3
C-H: C#C[C](Cl)CC + [H] (hydrogen atom) | 360.1
C-C: C#C[CH]Cl + [CH2]C (ethyl radical) | 325.3
C-Cl: C#C[CH]CC + [Cl] (chlorine atom) | 298.0